Distorted molecules, calculated positions (Å), displacements from the relaxed shape (Å), forces (eV/Å, ±0.009) and work on the way back, half of force times distance (eV). Atoms in the order of the SMILES, hydrogens last

## C#C/C=C/[C@@H]1C[C@@H]1C

atom x y z dx dy dz Fx Fy Fz work
C1 -1.751 -3.749 1.017 0.031 -0.040 -0.029 -2.602 -8.135 -1.168 -0.139
C2 -1.531 -2.654 1.271 -0.172 -0.068 0.089 4.104 10.069 0.357 0.679
C3 -0.833 -1.289 1.339 0.024 -0.023 -0.036 -0.912 0.182 -5.152 -0.080
C4 -0.466 -0.383 0.092 0.065 0.065 -0.271 4.737 4.023 25.910 3.226
C5 -0.097 1.048 0.498 -0.084 0.138 -0.060 1.039 -6.293 -1.462 0.434
C6 -0.414 2.056 -0.412 -0.073 0.061 0.034 0.036 -1.109 -5.561 0.130
C7 0.997 1.513 -0.412 -0.061 0.035 -0.059 2.845 3.509 2.632 0.103
C8 1.530 0.687 -1.484 -0.120 0.023 -0.012 8.600 3.569 1.014 0.481
H9 -2.165 -4.736 0.951 -0.014 -0.040 0.030 0.340 0.327 -0.144 0.011
H10 -0.811 -1.036 2.369 -0.070 -0.104 -0.031 0.725 1.129 0.476 0.091
H11 -0.765 -0.645 -0.623 -0.104 0.159 0.028 -7.086 -6.531 -18.596 0.411
H12 0.127 1.127 1.495 0.084 -0.097 -0.097 -0.187 0.672 2.199 0.147
H13 -0.834 1.669 -1.463 0.085 -0.025 -0.154 -0.036 1.508 2.701 0.228
H14 -0.556 2.973 -0.007 0.012 -0.006 0.057 -0.773 2.810 0.300 0.005
H15 1.839 2.174 0.113 0.078 0.049 -0.042 -2.120 -1.302 -1.031 0.093
H16 0.811 0.282 -1.911 -0.075 0.185 0.089 -6.243 -4.881 -3.673 0.381
H17 1.897 1.354 -2.409 -0.237 0.038 -0.211 -0.113 -1.100 2.168 0.236
H18 2.432 -0.035 -1.136 0.039 0.006 -0.037 -2.358 1.554 -0.970 0.023

Sum of the work: 6.461 eV. Energy above the relaxed shape: 6.403 eV

## COC[C@@](N)(C#N)c1ccc([N+](=O)[O-])cc1

atom x y z dx dy dz Fx Fy Fz work
C1 1.758 -2.832 -2.587 0.020 -0.022 -0.035 -1.162 0.725 1.276 0.042
O2 1.992 -1.691 -1.742 -0.019 -0.018 0.016 0.947 -0.086 -0.906 0.015
C3 0.851 -1.156 -1.168 -0.004 0.025 -0.031 0.148 -0.764 1.283 0.030
C4 1.238 0.058 -0.311 -0.008 -0.002 0.021 -0.187 0.504 -1.053 0.011
N5 2.248 -0.352 0.642 -0.019 -0.013 0.017 1.583 -0.524 -0.932 0.020
C6 1.713 1.086 -1.320 -0.033 -0.003 -0.043 -0.898 -2.212 2.743 0.041
N7 2.111 1.931 -1.960 -0.039 0.027 0.032 0.982 2.086 -1.863 0.021
C8 -0.012 0.581 0.426 -0.015 0.008 0.042 1.440 -0.665 -0.555 0.025
C9 -0.328 -0.031 1.648 0.035 -0.020 0.050 -2.517 2.681 -1.834 0.117
C10 -1.527 0.381 2.234 0.000 -0.002 -0.008 0.672 -1.294 1.284 0.004
C11 -2.310 1.342 1.647 0.002 -0.020 -0.007 -0.256 1.547 -0.524 0.014
N12 -3.518 1.836 2.339 0.027 0.053 0.007 0.031 -2.310 0.572 0.059
O13 -3.818 1.266 3.396 0.002 0.024 0.003 0.227 0.732 -0.403 -0.008
O14 -4.202 2.632 1.753 0.018 -0.015 -0.039 -0.540 1.032 -0.157 0.010
C15 -1.991 1.988 0.451 -0.018 0.029 -0.001 2.219 -2.025 0.326 0.049
C16 -0.778 1.561 -0.172 0.027 0.005 0.010 -2.042 0.729 0.756 0.022
H17 2.696 -3.142 -3.000 0.019 -0.016 -0.007 0.346 0.012 -0.233 -0.004
H18 1.018 -2.557 -3.348 -0.009 0.010 -0.002 0.291 -0.207 -0.091 0.002
H19 1.336 -3.625 -1.949 0.008 -0.003 -0.004 0.115 -0.021 -0.351 -0.001
H20 0.446 -1.882 -0.477 0.006 0.034 -0.039 -0.405 -0.375 0.383 0.015
H21 0.079 -0.923 -1.870 -0.011 -0.007 0.004 -0.447 0.450 -0.720 0.001
H22 3.046 -0.790 0.113 0.029 0.011 -0.013 -1.266 0.401 0.653 0.020
H23 2.670 0.454 1.086 0.018 -0.018 -0.006 -0.233 0.141 0.110 0.004
H24 0.277 -0.761 2.021 0.002 0.003 -0.013 1.403 -1.735 1.110 0.008
H25 -1.826 -0.087 3.180 0.002 -0.035 -0.001 -0.059 0.456 -0.489 0.008
H26 -2.606 2.713 0.013 0.005 -0.009 -0.021 -0.701 0.837 -0.329 0.002
H27 -0.526 2.028 -1.110 -0.007 0.004 0.004 0.310 -0.116 -0.054 0.001

Sum of the work: 0.527 eV. Energy above the relaxed shape: 0.526 eV

## C#C[C@@H]1C=C([S@](C)=O)C1

atom x y z dx dy dz Fx Fy Fz work
C1 -1.010 -1.667 -3.380 -0.032 0.020 0.005 0.469 0.712 0.942 -0.002
C2 -0.886 -0.863 -2.455 0.042 0.038 0.018 -0.668 -2.083 -2.116 0.073
C3 -0.836 0.031 -1.325 0.010 -0.001 0.034 -0.743 1.251 -1.386 0.028
C4 0.551 0.507 -0.995 0.005 -0.016 -0.014 1.081 0.855 0.367 0.007
C5 0.499 -0.003 0.241 0.027 -0.015 -0.013 -0.786 -0.275 0.660 0.013
S6 1.671 -0.025 1.577 -0.009 -0.036 0.041 1.484 1.660 -1.278 0.063
C7 0.659 0.892 2.747 -0.005 0.001 0.013 0.960 -1.202 0.968 -0.003
O8 2.754 0.949 1.104 0.002 0.015 -0.002 -1.195 -1.375 0.772 0.012
C9 -0.918 -0.586 0.059 -0.018 0.020 -0.018 0.902 -1.334 1.074 0.031
H10 -0.998 -2.409 -4.184 0.024 -0.035 0.009 -0.085 0.832 0.802 0.012
H11 -1.573 0.856 -1.487 -0.001 0.020 -0.002 0.530 -0.516 0.191 0.006
H12 1.318 1.112 -1.499 0.015 0.041 0.018 -0.532 -0.500 0.113 0.013
H13 1.260 0.994 3.680 0.003 0.003 0.042 -0.457 -0.054 -0.746 0.016
H14 -0.214 0.282 2.931 0.021 -0.027 -0.007 -0.361 0.084 0.143 0.005
H15 0.457 1.827 2.307 0.038 -0.041 -0.015 -0.382 1.095 -0.388 0.027
H16 -0.908 -1.695 0.086 0.016 -0.002 0.019 -0.190 0.631 -0.205 0.004
H17 -1.710 -0.227 0.705 -0.019 -0.009 -0.014 -0.024 0.219 0.084 0.001

Sum of the work: 0.306 eV. Energy above the relaxed shape: 0.304 eV